# Vibrations (calculated, gas phase, harmonic)

## O=C(Cc1cccs1)/N=C/c1ccco1, C11H9NO2S

Frequencies (harmonic, cm-1): 15, 22, 27, 69, 93, 101, 144, 220, 258, 293, 317, 356, 475, 495, 556, 579, 606, 611, 652, 681, 709, 753, 764, 767, 792, 841, 847, 870, 895, 900, 903, 915, 953, 978, 1008, 1030, 1060, 1095, 1112, 1128, 1181, 1192, 1242, 1254, 1275, 1294, 1310, 1384, 1396, 1438, 1468, 1481, 1516, 1580, 1623, 1674, 1758, 3069, 3084, 3132, 3210, 3226, 3255, 3264, 3276, 3292
Zero-point energy: 465.2 kJ/mol
Entropy at 298.15 K (vibrations below 60 cm^-1 counted as 60): 489.5 J/(mol K)
Rotational constants (GHz): 0.879, 0.310, 0.268

## O=C(Cc1cccs1)/N=C\c1ccco1, C11H9NO2S

Frequencies (harmonic, cm-1): 27, 33, 61, 75, 94, 119, 167, 217, 256, 268, 353, 447, 478, 498, 558, 582, 605, 626, 659, 694, 707, 754, 760, 766, 796, 834, 845, 861, 875, 899, 901, 915, 950, 962, 983, 1046, 1059, 1092, 1109, 1116, 1178, 1197, 1234, 1241, 1278, 1289, 1310, 1395, 1401, 1450, 1472, 1477, 1514, 1575, 1614, 1701, 1753, 3071, 3131, 3135, 3208, 3224, 3255, 3264, 3281, 3291
Zero-point energy: 466.5 kJ/mol
Entropy at 298.15 K (vibrations below 60 cm^-1 counted as 60): 481.2 J/(mol K)
Rotational constants (GHz): 0.695, 0.581, 0.424